Calculated reaction energies (isolated molecules, 298.15 K, machine-learned potential, ±2 kJ/mol):

reaction,type,heat of reaction (kJ/mol),ΔG (kJ/mol)
C=CC=NC1CO1 + methane (C) -> ethylene (C=C) + CC=NC1CO1,exchange of groups with methane,31,26
C=CC=NC1CO1 + hydrogen ([H][H]) -> C=CCNC1CO1,hydrogenation of the C=N bond,-76,-41
C=CC=NC1CO1 + hydrogen chloride (Cl) -> CC(Cl)C=NC1CO1,addition of hydrogen chloride to the C=C bond,-54,-10
C=CC=NC1CO1 + water (O) -> C=CC=NC(O)CO,opening of the epoxide with water,-100,-56